Calculated tautomers (gas phase, 298.15 K, machine-learned potential, ±3 kJ/mol):

tautomer A,tautomer B,ΔH (A to B) (kJ/mol),ΔG (A to B) (kJ/mol)
O=C(O)Cc1ccc(C=C(O)O)cc1,O=C(O)Cc1ccc(CC(=O)O)cc1,-88,-89
OC(O)=Cc1ccc(C=C(O)O)cc1,O=C(O)Cc1ccc(CC(=O)O)cc1,-177,-180